Bonds broken and formed, calculated (gas phase, 298.15 K, bond dissociation enthalpies in kcal/mol, from a machine-learned potential, ±0.6 kcal/mol):

OCCC1C=C(c2cccs2)C1 + hydrogen chloride (Cl) -> ClC1C=C(c2cccs2)C1 + ethanol (CCO): ΔH 5.5 kcal/mol
  broken: C-C in OCCC1C=C(c2cccs2)C1 75.3, Cl-H in hydrogen chloride (Cl) 103.0
  formed: C-Cl in ClC1C=C(c2cccs2)C1 70.9, C-H in ethanol (CCO) 101.9